## Enthalpies of homolysis, calculated (isolated molecules, 298.15 K, ±0.6 kcal/mol)

### N#CC1CCCC1N

bond: radicals formed, enthalpy of homolysis (kcal/mol)
C-C: [C]#N + NC1[CH]CCC1, 119.5
N-H: N#CC1CCCC1[NH] + [H], 100.9
C-H: N#CC1[CH]CCC1N + [H], 98.1
C-H: N#CC1CC[CH]C1N + [H], 98.1
C-H: N#CC1C[CH]CC1N + [H], 97.0
C-H: N#CC1CCC[C]1N + [H], 91.3
C-H: N#C[C]1CCCC1N + [H], 89.0
C-N: N#CC1[CH]CCC1 + [NH2], 85.7

### CC(=O)CNC(=O)c1cccc(C(C)(C)C)c1

C-H: CC(=O)CNC(=O)c1c[c]cc(C(C)(C)C)c1 + [H], 112.5
C-H: CC(=O)CNC(=O)c1cc[c]c(C(C)(C)C)c1 + [H], 111.5
C-H: CC(=O)CNC(=O)c1[c]ccc(C(C)(C)C)c1 + [H], 111.5
C-H: CC(=O)CNC(=O)c1[c]c(C(C)(C)C)ccc1 + [H], 109.7
N-H: CC(=O)C[N]C(=O)c1cccc(C(C)(C)C)c1 + [H], 108.2
C-C: CC(=O)CN[C]=O + CC(C)(C)c1c[c]ccc1, 102.3
C-H: [CH2]C(C)(C)c1cccc(C(=O)NCC(C)=O)c1 + [H], 102.1
C-C: CC(=O)CNC(=O)c1c[c]ccc1 + C[C](C)C, 98.8
C-N: CC(=O)C[NH] + CC(C)(C)c1cccc([C]=O)c1, 97.6
C-H: [CH2]C(=O)CNC(=O)c1cccc(C(C)(C)C)c1 + [H], 96.2
C-N: [CH2]C(C)=O + CC(C)(C)c1cccc(C([NH])=O)c1, 90.4
C-C: [CH3] + CC(C)(C)c1cccc(C(=O)NC[C]=O)c1, 87.3
C-H: CC(=O)[CH]NC(=O)c1cccc(C(C)(C)C)c1 + [H], 80.9
C-C: C[C]=O + [CH2]NC(=O)c1cccc(C(C)(C)C)c1, 78.3
C-C: C[C](C)c1cccc(C(=O)NCC(C)=O)c1 + [CH3], 76.1

### N=C(COc1ccccc1)OCN

C-H: N=C(COc1cc[c]cc1)OCN + [H], 113.8
C-H: N=C(COc1c[c]ccc1)OCN + [H], 112.8
C-H: N=C(COc1[c]cccc1)OCN + [H], 112.6
N-H: [NH]COC(=N)COc1ccccc1 + [H], 104.8
N-H: [N]=C(COc1ccccc1)OCN + [H], 101.9
C-O: N=[C]COc1ccccc1 + NC[O], 101.3
C-O: N=C(C[O])OCN + [c]1ccccc1, 101.3
C-H: N=C(COc1ccccc1)O[CH]N + [H], 99.0
C-N: [CH2]OC(=N)COc1ccccc1 + [NH2], 92.4
C-C: N=[C]OCN + [CH2]Oc1ccccc1, 90.8
C-H: N=C([CH]Oc1ccccc1)OCN + [H], 89.6
C-O: N=C([O])COc1ccccc1 + [CH2]N, 83.6
C-O: [CH2]C(=N)OCN + [O]c1ccccc1, 60.3